Weakest bonds (computed, isolated molecules, 298.15 K, ±0.02 eV)

{"molecule": "COOC1CCCCC1", "weakest_bond": "O-O", "bond_dissociation_enthalpy_ev": 1.691}
{"molecule": "CC(OO)S(C)(=O)=O", "weakest_bond": "O-O", "bond_dissociation_enthalpy_ev": 2.087}
{"molecule": "CN(C)CCCOO", "weakest_bond": "O-O", "bond_dissociation_enthalpy_ev": 2.071}